Geometry, calculated (isolated molecules, Å, at the energy minimum)

**C/N=C(/CCC(=O)O)C1CCC1, C9H15NO2**

Rotational constants (GHz): 1.508, 0.562, 0.508

27
C9H15NO2
C -1.3439 -0.0391 -0.3207
N 0.3567 1.6237 0.3180
C 2.5041 0.3256 -0.7167
C -1.6187 -1.1275 0.7561
C 1.1147 -0.1681 -1.0630
H -2.1015 0.7407 -0.2459
C -2.5092 -1.8526 -0.2741
H 2.6047 1.3954 -0.8758
H -1.1687 1.6793 1.7915
H 4.0277 0.4968 2.0717
H -0.1952 3.1429 1.6223
C -1.7774 -1.0732 -1.3889
H 1.0401 -1.2318 -0.8299
C -0.6663 2.3318 1.0746
H -1.4249 2.7627 0.4173
C 0.0290 0.5694 -0.3187
H 3.2524 -0.1771 -1.3330
O 3.8648 0.7794 1.1631
O 2.3156 -0.8166 1.3991
H 0.9374 -0.0725 -2.1372
H -0.7083 -1.6867 0.9710
H -2.0661 -0.8031 1.6930
H -2.3637 -0.7052 -2.2281
H -3.5482 -1.5388 -0.1885
H -0.9311 -1.6413 -1.7690
C 2.8426 0.0241 0.7161
H -2.4666 -2.9383 -0.3044

**C/N=C(/CCC(=O)O)N(C)C, C7H14N2O2**

Rotational constants (GHz): 1.795, 0.666, 0.552

25
C7H14N2O2
H 2.7371 1.5322 -1.3629
H 2.1687 1.6482 0.3096
O 1.3072 3.4060 -2.1150
H -2.0105 0.7695 2.0865
H -2.2177 -2.3056 0.8555
C 0.1615 -2.4486 -0.6523
H 1.8817 -0.5884 -0.8896
O 0.0136 3.0518 -0.3466
N -0.1688 0.7611 1.0574
H -0.9733 -0.6212 2.4550
H 0.6416 0.1417 -1.8669
H -0.0628 2.3356 0.3347
H -2.2828 -1.7538 -0.8273
C 0.1085 -0.1308 0.1778
H -2.3590 -0.5824 0.4838
N -0.4545 -1.3989 0.1391
H 1.2235 -2.5250 -0.4395
C -0.9777 0.4449 2.2198
C -1.9067 -1.5156 0.1720
C 1.8551 1.5347 -0.7286
H 0.0191 -2.3109 -1.7294
C 1.0421 2.7505 -1.1403
C 1.1282 0.1995 -0.8889
H -0.5745 0.9984 3.0650
H -0.2997 -3.3929 -0.3689

**C/N=C(\CCC(=O)O)N(C)C, C7H14N2O2**

Rotational constants (GHz): 1.614, 0.600, 0.496

25
C7H14N2O2
C 0.2940 1.2082 1.9838
H 0.8426 2.1402 1.8032
C 2.1334 -0.3783 1.9462
H 2.9664 0.2997 1.7345
C -2.8790 0.0975 -0.9742
H -1.4300 -1.4269 -0.7503
H 1.9750 -0.4283 3.0216
H -0.7368 1.3480 1.6712
H -4.6762 -0.3681 -1.1689
C -0.4101 0.4885 -0.7136
N 1.8161 -0.6073 -0.6694
C 1.7097 -0.8403 -2.0994
O -3.0250 1.1432 -1.5505
H -0.2719 0.5291 -1.7897
C -1.5942 -0.4118 -0.3858
N 0.8997 0.0660 1.3241
H 0.7741 -1.3261 -2.3898
H 2.5262 -1.4901 -2.4036
H -0.6264 1.5078 -0.4006
H -1.7346 -0.5062 0.6924
H 0.2891 1.0206 3.0552
H 1.7986 0.0884 -2.6683
C 0.8516 -0.0269 -0.0612
O -3.8930 -0.7692 -0.7723
H 2.4005 -1.3579 1.5656

**C/N=C(\CCC(=O)O)Oc1ccccc1, C11H13NO3**

Rotational constants (GHz): 0.889, 0.409, 0.341

28
C11H13NO3
C 1.3104 2.3143 0.1037
O -3.2689 -0.5642 -2.0534
C -2.4772 -1.0526 -1.0806
H -0.0166 -1.9247 3.1365
C 0.7789 1.1141 -0.3330
N 0.6800 -0.8931 1.4113
H -2.1068 -0.4428 2.2829
O -0.4328 0.6906 0.1991
H -2.9816 -0.9828 -2.8745
C -1.8111 -0.8691 1.3220
H 0.9349 -0.5596 -1.6521
C 1.3788 0.3763 -1.3429
C -0.4109 -0.4117 1.0079
H 3.9979 2.4401 -1.9593
H 1.6361 -2.2726 2.6293
O -1.6066 -1.8571 -1.2918
C -2.8315 -0.4842 0.2644
H -2.9231 0.5944 0.1612
H 0.8137 2.8597 0.8928
H -1.7920 -1.9503 1.4437
H 2.8988 3.7293 -0.1566
H 3.0197 0.2953 -2.7133
C 2.5425 0.8607 -1.9255
C 2.4759 2.7920 -0.4890
C 0.6329 -2.0649 2.2692
H -3.8189 -0.8638 0.5318
C 3.0931 2.0675 -1.5012
H 0.2844 -2.9408 1.7175